Computed binding of pairs of molecules (isolated molecules, best geometry found, against the relaxed molecules far apart, ±0.1 kcal/mol)

pair                                               energy gained on contact (kcal/mol)  closest contact
O=c1cc[nH]c(=O)[nH]1 (uracil) with N#N (nitrogen)  2.1                                  H···N 2.33 Å
CF (fluoromethane) with O=CC=O (glyoxal)           3.8                                  H···O 2.52 Å
FC[C@@H](F)CS with c1ccccc1 (benzene)              4.6                                  H···C 2.77 Å
COCCC#N with CS (methanethiol)                     5.2                                  O···H 2.58 Å
BCCC=C with c1ccccc1 (benzene)                     5.5                                  H···C 2.79 Å
C=C/C=N/N with F (hydrogen fluoride)               11.5                                 N···H 1.69 Å